Computed effects of one substituent (gas phase, 298.15 K, ±0.5 kcal/mol)

Bond dissociation enthalpy

substituent	molecule	product	bond dissociation enthalpy (kcal/mol)
phenyl	OC1CCN(c2ccccc2)CC1	OC1C[CH]N(c2ccccc2)CC1 + [H]	90.4
tert-butyl	CC(C)(C)N1CCC(O)CC1	CC(C)(C)N1[CH]CC(O)CC1 + [H]	90.4
isopropyl	CC(C)N1CCC(O)CC1	CC(C)N1[CH]CC(O)CC1 + [H]	90.9
vinyl	C=CN1CCC(O)CC1	C=CN1[CH]CC(O)CC1 + [H]	91.0
ethyl	CCN1CCC(O)CC1	CCN1[CH]CC(O)CC1 + [H]	91.2
cyclopropyl	OC1CCN(C2CC2)CC1	OC1C[CH]N(C2CC2)CC1 + [H]	91.8
methyl	CN1CCC(O)CC1	CN1[CH]CC(O)CC1 + [H]	91.9
hydroxymethyl	OCN1CCC(O)CC1	OCN1[CH]CC(O)CC1 + [H]	92.3
acetyl	CC(=O)N1CCC(O)CC1	CC(=O)N1[CH]CC(O)CC1 + [H]	92.6
amino	NN1CCC(O)CC1	NN1[CH]CC(O)CC1 + [H]	92.7
methylthio	CSN1CCC(O)CC1	CSN1[CH]CC(O)CC1 + [H]	92.9
methoxycarbonyl	COC(=O)N1CCC(O)CC1	COC(=O)N1[CH]CC(O)CC1 + [H]	93.2
ethynyl	C#CN1CCC(O)CC1	C#CN1[CH]CC(O)CC1 + [H]	93.5
mercapto	OC1CCN(S)CC1	OC1C[CH]N(S)CC1 + [H]	93.6
acetamido	CC(=O)NN1CCC(O)CC1	CC(=O)NN1[CH]CC(O)CC1 + [H]	93.6
formyl	O=CN1CCC(O)CC1	O=CN1[CH]CC(O)CC1 + [H]	93.6
carboxy	O=C(O)N1CCC(O)CC1	O=C(O)N1[CH]CC(O)CC1 + [H]	94.0
trifluoromethyl	OC1CCN(C(F)(F)F)CC1	OC1C[CH]N(C(F)(F)F)CC1 + [H]	95.0
methoxy	CON1CCC(O)CC1	CON1[CH]CC(O)CC1 + [H]	95.1
hydroxy	OC1CCN(O)CC1	OC1C[CH]N(O)CC1 + [H]	95.2

substituent	molecule	product	bond dissociation enthalpy (kcal/mol)
2-furyl	C=CC(=O)Cc1ccco1	C=C[C]=O + [CH2]c1ccco1	67.2
vinyl	C=CCC(=O)C=C	[CH2]C=C + C=C[C]=O	68.4
isopropenyl	C=CC(=O)CC(=C)C	C=C[C]=O + [CH2]C(=C)C	70.0
4-methoxyphenyl	C=CC(=O)Cc1ccc(OC)cc1	C=C[C]=O + [CH2]c1ccc(OC)cc1	70.8
ethynyl	C#CCC(=O)C=C	C#C[CH2] + C=C[C]=O	70.8
formyl	C=CC(=O)CC=O	C=C[C]=O + [CH2]C=O	75.2
mercapto	C=CC(=O)CS	C=C[C]=O + [CH2]S	76.5
amino	C=CC(=O)CN	C=C[C]=O + [CH2]N	76.8
methoxy	C=CC(=O)COC	C=C[C]=O + [CH2]OC	78.1
trifluoromethoxy	C=CC(=O)COC(F)(F)F	C=C[C]=O + [CH2]OC(F)(F)F	80.8
silyl	C=CC(=O)C[SiH3]	C=C[C]=O + [CH2][SiH3]	82.5
cyclobutyl	C=CC(=O)CC1CCC1	C=C[C]=O + [CH2]C1CCC1	83.0
methyl	C=CC(=O)CC	C=C[C]=O + [CH2]C	83.5
isopropyl	C=CC(=O)CC(C)C	C=C[C]=O + [CH2]C(C)C	83.9
allyl	C=CCCC(=O)C=C	[CH2]CC=C + C=C[C]=O	84.0
fluoromethyl	C=CC(=O)CCF	C=C[C]=O + [CH2]CF	84.2
methoxymethyl	C=CC(=O)CCOC	C=C[C]=O + [CH2]COC	84.5
dihydroxyboryl	C=CC(=O)CB(O)O	C=C[C]=O + [CH2]B(O)O	84.5
2-hydroxyethyl	C=CC(=O)CCCO	C=C[C]=O + [CH2]CCO	84.9
cyanomethyl	C=CC(=O)CCC#N	C=C[C]=O + [CH2]CC#N	85.0

Imine formation with methylamine with CN

substituent	molecule	product	reaction enthalpy (kcal/mol)
H	O=CCC1CCC1	CN=CCC1CCC1 + O	-4.7
4-nitrophenyl	O=C(CC1CCC1)c1ccc([N+](=O)[O-])cc1	CN=C(CC1CCC1)c1ccc([N+](=O)[O-])cc1 + O	-0.5
4-pyridyl	O=C(CC1CCC1)c1ccncc1	CN=C(CC1CCC1)c1ccncc1 + O	-0.3
methoxymethyl	COCC(=O)CC1CCC1	CN=C(COC)CC1CCC1 + O	0.0
2-furyl	O=C(CC1CCC1)c1ccco1	CN=C(CC1CCC1)c1ccco1 + O	0.3
4-chlorophenyl	O=C(CC1CCC1)c1ccc(Cl)cc1	CN=C(CC1CCC1)c1ccc(Cl)cc1 + O	0.6
4-methylphenyl	Cc1ccc(C(=O)CC2CCC2)cc1	CN=C(CC1CCC1)c1ccc(C)cc1 + O	1.2
4-methoxyphenyl	COc1ccc(C(=O)CC2CCC2)cc1	CN=C(CC1CCC1)c1ccc(OC)cc1 + O	1.6